## Bond lengths and angles, computed (isolated molecules, atoms numbered as in the SMILES, hydrogens last)

### N#C[C@@](N)(CO)C(F)(F)F

{"bond": "N1#C2", "length_angstrom": 1.156}
{"bond": "C2-C3", "length_angstrom": 1.483}
{"bond": "C3-N4", "length_angstrom": 1.443}
{"bond": "C3-C5", "length_angstrom": 1.540}
{"bond": "C5-O6", "length_angstrom": 1.408}
{"bond": "C3-C7", "length_angstrom": 1.532}
{"bond": "C7-F8", "length_angstrom": 1.327}
{"bond": "C7-F9", "length_angstrom": 1.335}
{"bond": "C7-F10", "length_angstrom": 1.333}

{"angle": "N1-C2-C3", "value_degrees": 174.9}
{"angle": "C2-C3-N4", "value_degrees": 113.6}
{"angle": "C2-C3-C5", "value_degrees": 107.7}
{"angle": "C2-C3-C7", "value_degrees": 108.4}
{"angle": "N4-C3-C5", "value_degrees": 108.7}
{"angle": "N4-C3-C7", "value_degrees": 108.6}
{"angle": "C5-C3-C7", "value_degrees": 109.9}
{"angle": "C3-C5-O6", "value_degrees": 110.3}
{"angle": "C3-C7-F8", "value_degrees": 111.1}
{"angle": "C3-C7-F9", "value_degrees": 110.9}
{"angle": "C3-C7-F10", "value_degrees": 110.8}
{"angle": "F8-C7-F9", "value_degrees": 107.9}
{"angle": "F8-C7-F10", "value_degrees": 108.2}
{"angle": "F9-C7-F10", "value_degrees": 107.9}

### C[Si](C)(C)NC(=O)Nc1ccc(C#N)cc1

{"bond": "C1-Si2", "length_angstrom": 1.855}
{"bond": "Si2-C3", "length_angstrom": 1.863}
{"bond": "Si2-C4", "length_angstrom": 1.855}
{"bond": "Si2-N5", "length_angstrom": 1.766}
{"bond": "N5-C6", "length_angstrom": 1.369}
{"bond": "C6=O7", "length_angstrom": 1.219}
{"bond": "C6-N8", "length_angstrom": 1.383}
{"bond": "N8-C9", "length_angstrom": 1.396}
{"bond": "C9:C10", "length_angstrom": 1.400}
{"bond": "C10:C11", "length_angstrom": 1.382}
{"bond": "C11:C12", "length_angstrom": 1.396}
{"bond": "C12-C13", "length_angstrom": 1.432}
{"bond": "C13#N14", "length_angstrom": 1.159}
{"bond": "C12:C15", "length_angstrom": 1.395}
{"bond": "C15:C16", "length_angstrom": 1.387}
{"bond": "C16:C9", "length_angstrom": 1.398}

{"angle": "C1-Si2-C3", "value_degrees": 111.2}
{"angle": "C1-Si2-C4", "value_degrees": 111.4}
{"angle": "C1-Si2-N5", "value_degrees": 109.8}
{"angle": "C3-Si2-C4", "value_degrees": 111.1}
{"angle": "C3-Si2-N5", "value_degrees": 103.1}
{"angle": "C4-Si2-N5", "value_degrees": 110.0}
{"angle": "Si2-N5-C6", "value_degrees": 121.5}
{"angle": "N5-C6-O7", "value_degrees": 121.7}
{"angle": "N5-C6-N8", "value_degrees": 114.8}
{"angle": "O7-C6-N8", "value_degrees": 123.5}
{"angle": "C6-N8-C9", "value_degrees": 127.9}
{"angle": "N8-C9-C10", "value_degrees": 116.9}
{"angle": "N8-C9-C16", "value_degrees": 123.7}
{"angle": "C10-C9-C16", "value_degrees": 119.5}

### NC(=O)CBc1ccc(F)cc1

{"bond": "N1-C2", "length_angstrom": 1.364}
{"bond": "C2=O3", "length_angstrom": 1.215}
{"bond": "C2-C4", "length_angstrom": 1.516}
{"bond": "C4-B5", "length_angstrom": 1.584}
{"bond": "B5-C6", "length_angstrom": 1.536}
{"bond": "C6:C7", "length_angstrom": 1.406}
{"bond": "C7:C8", "length_angstrom": 1.387}
{"bond": "C8:C9", "length_angstrom": 1.384}
{"bond": "C9-F10", "length_angstrom": 1.340}
{"bond": "C9:C11", "length_angstrom": 1.385}
{"bond": "C11:C12", "length_angstrom": 1.386}
{"bond": "C12:C6", "length_angstrom": 1.407}

{"angle": "N1-C2-O3", "value_degrees": 122.0}
{"angle": "N1-C2-C4", "value_degrees": 114.7}
{"angle": "O3-C2-C4", "value_degrees": 123.3}
{"angle": "C2-C4-B5", "value_degrees": 108.9}
{"angle": "C4-B5-C6", "value_degrees": 122.7}
{"angle": "B5-C6-C7", "value_degrees": 119.6}
{"angle": "B5-C6-C12", "value_degrees": 122.6}
{"angle": "C7-C6-C12", "value_degrees": 117.8}
{"angle": "C6-C7-C8", "value_degrees": 121.8}
{"angle": "C7-C8-C9", "value_degrees": 117.8}
{"angle": "C8-C9-F10", "value_degrees": 118.5}
{"angle": "C8-C9-C11", "value_degrees": 122.9}
{"angle": "F10-C9-C11", "value_degrees": 118.6}
{"angle": "C9-C11-C12", "value_degrees": 118.3}

### CCOC(=O)COC

{"bond": "C1-C2", "length_angstrom": 1.506}
{"bond": "C2-O3", "length_angstrom": 1.440}
{"bond": "O3-C4", "length_angstrom": 1.341}
{"bond": "C4=O5", "length_angstrom": 1.201}
{"bond": "C4-C6", "length_angstrom": 1.518}
{"bond": "C6-O7", "length_angstrom": 1.391}
{"bond": "O7-C8", "length_angstrom": 1.416}

{"angle": "C1-C2-O3", "value_degrees": 107.2}
{"angle": "C2-O3-C4", "value_degrees": 115.0}
{"angle": "O3-C4-O5", "value_degrees": 124.4}
{"angle": "O3-C4-C6", "value_degrees": 109.7}
{"angle": "O5-C4-C6", "value_degrees": 125.9}
{"angle": "C4-C6-O7", "value_degrees": 113.6}
{"angle": "C6-O7-C8", "value_degrees": 112.9}

### O[C@@H](c1ccncn1)C1CCCCC1

{"bond": "O1-C2", "length_angstrom": 1.406}
{"bond": "C2-C3", "length_angstrom": 1.510}
{"bond": "C3:C4", "length_angstrom": 1.392}
{"bond": "C4:C5", "length_angstrom": 1.382}
{"bond": "C5:N6", "length_angstrom": 1.339}
{"bond": "N6:C7", "length_angstrom": 1.327}
{"bond": "C7:N8", "length_angstrom": 1.336}
{"bond": "C2-C9", "length_angstrom": 1.536}
{"bond": "C9-C10", "length_angstrom": 1.526}
{"bond": "C10-C11", "length_angstrom": 1.525}
{"bond": "C11-C12", "length_angstrom": 1.524}
{"bond": "C12-C13", "length_angstrom": 1.524}
{"bond": "C13-C14", "length_angstrom": 1.525}
{"bond": "N8:C3", "length_angstrom": 1.332}
{"bond": "C14-C9", "length_angstrom": 1.527}

{"angle": "O1-C2-C3", "value_degrees": 110.8}
{"angle": "O1-C2-C9", "value_degrees": 111.2}
{"angle": "C3-C2-C9", "value_degrees": 111.0}
{"angle": "C2-C3-C4", "value_degrees": 122.4}
{"angle": "C2-C3-N8", "value_degrees": 116.6}
{"angle": "C4-C3-N8", "value_degrees": 121.0}
{"angle": "C3-C4-C5", "value_degrees": 117.1}
{"angle": "C4-C5-N6", "value_degrees": 122.6}
{"angle": "C5-N6-C7", "value_degrees": 115.5}
{"angle": "N6-C7-N8", "value_degrees": 126.9}
{"angle": "C7-N8-C3", "value_degrees": 117.0}
{"angle": "C2-C9-C10", "value_degrees": 110.1}
{"angle": "C2-C9-C14", "value_degrees": 112.1}
{"angle": "C10-C9-C14", "value_degrees": 110.7}